# Computed conformers (gas phase, atoms numbered as in the SMILES, hydrogens last, ±0.004 eV)

## NC=C=Cc1ccc(N)cc1

{"conformer": "1", "shape": "H12-N1-C2-C3 142°; C3-C4-C5-C6 -1°; C7-C8-N9-H18 156°", "energy_above_the_lowest_ev": 0.000}
{"conformer": "2", "shape": "H12-N1-C2-C3 -17°; C3-C4-C5-C6 2°; C7-C8-N9-H18 27°", "energy_above_the_lowest_ev": 0.004}

## NC=C=Cc1ccccc1

{"conformer": "1", "shape": "H11-N1-C2-C3 -16°; C3-C4-C5-C6 1°", "energy_above_the_lowest_ev": 0.000}
{"conformer": "2", "shape": "H11-N1-C2-C3 -17°; C3-C4-C5-C6 -178°", "energy_above_the_lowest_ev": 0.004}

19
NC=C=Cc1ccccc1 conformer 1, 0.000 eV
N 0.51 3.87 -0.15
C -0.11 2.91 -0.98
C -0.70 1.82 -0.57
C -1.24 0.68 -0.19
C -0.49 -0.57 0.05
C 0.89 -0.64 -0.10
C 1.56 -1.83 0.13
C 0.86 -2.97 0.52
C -0.52 -2.91 0.68
C -1.19 -1.71 0.44
H 0.25 3.78 0.82
H 0.37 4.81 -0.46
H -0.01 3.11 -2.04
H -2.31 0.63 -0.02
H 1.44 0.24 -0.40
H 2.64 -1.88 0.01
H 1.39 -3.90 0.70
H -1.07 -3.79 0.98
H -2.27 -1.66 0.56

19
NC=C=Cc1ccccc1 conformer 2, 0.004 eV
N -0.28 3.32 2.29
C -1.06 2.20 1.96
C -1.04 1.55 0.82
C -1.04 0.92 -0.33
C -0.27 -0.29 -0.64
C -0.34 -0.84 -1.92
C 0.38 -1.98 -2.25
C 1.18 -2.60 -1.30
C 1.26 -2.06 -0.02
C 0.54 -0.92 0.31
H 0.51 3.44 1.67
H 0.02 3.32 3.25
H -1.78 1.92 2.72
H -1.66 1.31 -1.14
H -0.97 -0.36 -2.67
H 0.31 -2.39 -3.25
H 1.75 -3.48 -1.55
H 1.88 -2.53 0.73
H 0.60 -0.50 1.31

## NCC=C=CC(F)(F)F

{"conformer": "1", "shape": "H10-N1-C2-C3 61°; N1-C2-C3-C4 114°; C4-C5-C6-F7 4°", "energy_above_the_lowest_ev": 0.000}
{"conformer": "2", "shape": "H10-N1-C2-C3 -174°; N1-C2-C3-C4 -123°; C4-C5-C6-F7 119°", "energy_above_the_lowest_ev": 0.001}
{"conformer": "3", "shape": "H10-N1-C2-C3 56°; N1-C2-C3-C4 -117°; C4-C5-C6-F7 1°", "energy_above_the_lowest_ev": 0.009}
{"conformer": "4", "shape": "H10-N1-C2-C3 66°; N1-C2-C3-C4 125°; C4-C5-C6-F7 -2°", "energy_above_the_lowest_ev": 0.072}

15
NCC=C=CC(F)(F)F conformer 1, 0.000 eV
N -0.03 -0.99 2.57
C -0.40 -1.48 1.25
C -1.06 -0.45 0.37
C -0.52 0.00 -0.73
C 0.06 0.45 -1.82
C 1.00 1.61 -1.80
F 1.23 2.07 -0.58
F 0.52 2.62 -2.53
F 2.18 1.27 -2.34
H -0.85 -0.68 3.08
H 0.58 -0.19 2.49
H 0.50 -1.86 0.76
H -1.07 -2.33 1.38
H -2.01 -0.05 0.69
H -0.12 0.00 -2.79

15
NCC=C=CC(F)(F)F conformer 2, 0.001 eV
N -1.93 -1.76 -0.86
C -1.83 -0.34 -0.51
C -0.55 0.21 -1.06
C 0.36 0.79 -0.32
C 1.25 1.36 0.45
C 2.33 0.58 1.11
F 3.55 0.99 0.71
F 2.26 -0.73 0.87
F 2.29 0.75 2.44
H -2.83 -2.12 -0.58
H -1.23 -2.29 -0.36
H -1.88 -0.14 0.57
H -2.67 0.18 -0.98
H -0.37 0.08 -2.12
H 1.26 2.42 0.64

15
NCC=C=CC(F)(F)F conformer 3, 0.009 eV
N -2.20 -0.33 -2.06
C -1.45 0.49 -1.12
C 0.02 0.15 -1.01
C 0.58 -0.28 0.08
C 1.13 -0.71 1.19
C 1.73 0.22 2.19
F 1.63 1.50 1.82
F 3.03 -0.04 2.37
F 1.14 0.10 3.38
H -2.10 -1.31 -1.83
H -1.85 -0.21 -3.00
H -1.91 0.40 -0.13
H -1.55 1.53 -1.42
H 0.62 0.26 -1.91
H 1.17 -1.76 1.45

15
NCC=C=CC(F)(F)F conformer 4, 0.072 eV
N 1.91 -2.11 -0.88
C 1.32 -0.78 -0.96
C -0.11 -0.83 -0.51
C -0.60 -0.08 0.43
C -1.08 0.69 1.38
C -1.64 2.04 1.09
F -1.56 2.37 -0.20
F -1.00 2.99 1.79
F -2.94 2.11 1.44
H 1.46 -2.73 -1.55
H 2.89 -2.07 -1.14
H 1.88 -0.11 -0.30
H 1.35 -0.34 -1.97
H -0.77 -1.52 -1.02
H -1.10 0.39 2.41

## NCC=C=CC(F)F

{"conformer": "1", "shape": "H9-N1-C2-C3 60°; N1-C2-C3-C4 0°; C4-C5-C6-F7 -124°", "energy_above_the_lowest_ev": 0.000}
{"conformer": "2", "shape": "H9-N1-C2-C3 173°; N1-C2-C3-C4 124°; C4-C5-C6-F7 123°", "energy_above_the_lowest_ev": 0.023}
{"conformer": "3", "shape": "H9-N1-C2-C3 173°; N1-C2-C3-C4 124°; C4-C5-C6-F7 -123°", "energy_above_the_lowest_ev": 0.025}
{"conformer": "4", "shape": "H9-N1-C2-C3 -62°; N1-C2-C3-C4 -117°; C4-C5-C6-F7 123°", "energy_above_the_lowest_ev": 0.028}

15
NCC=C=CC(F)F conformer 1, 0.000 eV
N -1.63 -1.23 -1.01
C -1.46 -1.52 0.40
C -0.56 -0.59 1.19
C 0.05 0.44 0.67
C 0.67 1.46 0.13
C 2.03 1.31 -0.45
F 2.89 2.20 0.12
F 2.01 1.60 -1.78
H -0.74 -1.25 -1.49
H -2.00 -0.29 -1.13
H -1.07 -2.54 0.49
H -2.44 -1.53 0.87
H -0.43 -0.81 2.24
H 0.23 2.45 0.08
H 2.44 0.31 -0.33

15
NCC=C=CC(F)F conformer 2, 0.023 eV
N 1.36 -0.97 2.49
C 0.29 -0.23 1.81
C 0.83 0.37 0.54
C 0.30 0.15 -0.63
C -0.25 -0.06 -1.80
C -1.33 0.84 -2.31
F -0.97 1.37 -3.51
F -2.47 0.12 -2.54
H 1.05 -1.29 3.39
H 1.61 -1.79 1.95
H -0.59 -0.83 1.58
H -0.02 0.58 2.47
H 1.71 0.99 0.63
H 0.04 -0.88 -2.44
H -1.57 1.65 -1.63

15
NCC=C=CC(F)F conformer 3, 0.025 eV
N 2.06 1.84 0.15
C 1.82 0.44 0.48
C 0.45 0.29 1.07
C -0.46 -0.52 0.60
C -1.37 -1.32 0.10
C -2.31 -0.85 -0.96
F -3.59 -1.03 -0.56
F -2.16 -1.60 -2.09
H 3.02 1.97 -0.15
H 1.47 2.12 -0.62
H 2.56 0.15 1.23
H 1.92 -0.25 -0.37
H 0.21 0.92 1.93
H -1.47 -2.34 0.42
H -2.17 0.19 -1.23

15
NCC=C=CC(F)F conformer 4, 0.028 eV
N 2.38 1.28 -0.71
C 1.91 0.39 0.35
C 0.96 -0.69 -0.12
C -0.28 -0.78 0.29
C -1.52 -0.84 0.69
C -2.61 -0.12 -0.03
F -3.57 -0.99 -0.42
F -3.22 0.77 0.81
H 2.90 0.76 -1.40
H 1.60 1.70 -1.19
H 1.42 0.99 1.11
H 2.78 -0.07 0.81
H 1.33 -1.41 -0.84
H -1.82 -1.42 1.56
H -2.26 0.42 -0.90

## NCC=C=CCO

{"conformer": "1", "shape": "H8-N1-C2-C3 -58°; N1-C2-C3-C4 1°; C4-C5-C6-O7 -119°; C5-C6-O7-H16 58°", "energy_above_the_lowest_ev": 0.000}
{"conformer": "2", "shape": "H8-N1-C2-C3 57°; N1-C2-C3-C4 -3°; C4-C5-C6-O7 -121°; C5-C6-O7-H16 56°", "energy_above_the_lowest_ev": 0.009}
{"conformer": "3", "shape": "H8-N1-C2-C3 67°; N1-C2-C3-C4 -123°; C4-C5-C6-O7 -119°; C5-C6-O7-H16 57°", "energy_above_the_lowest_ev": 0.021}
{"conformer": "4", "shape": "H8-N1-C2-C3 -176°; N1-C2-C3-C4 -122°; C4-C5-C6-O7 118°; C5-C6-O7-H16 -57°", "energy_above_the_lowest_ev": 0.024}
{"conformer": "5", "shape": "H8-N1-C2-C3 -177°; N1-C2-C3-C4 -125°; C4-C5-C6-O7 -120°; C5-C6-O7-H16 56°", "energy_above_the_lowest_ev": 0.027}

16
NCC=C=CCO conformer 1, 0.000 eV
N -1.45 0.93 -1.84
C -0.28 1.74 -1.57
C 0.77 1.14 -0.65
C 0.67 -0.05 -0.11
C 0.53 -1.23 0.44
C -0.13 -1.44 1.77
O 0.76 -2.03 2.71
H -1.17 0.04 -2.24
H -1.91 0.70 -0.97
H 0.20 1.98 -2.52
H -0.60 2.69 -1.15
H 1.65 1.74 -0.44
H 0.92 -2.11 -0.06
H -0.95 -2.15 1.68
H -0.53 -0.50 2.14
H 1.52 -1.46 2.79

16
NCC=C=CCO conformer 2, 0.009 eV
N -1.06 -0.46 2.01
C -1.49 -1.42 1.01
C -1.07 -1.15 -0.42
C -0.39 -0.10 -0.80
C 0.30 0.95 -1.17
C 1.80 0.98 -1.19
O 2.32 2.01 -0.36
H -1.38 0.46 1.76
H -0.05 -0.42 2.03
H -2.58 -1.48 1.04
H -1.13 -2.41 1.30
H -1.36 -1.89 -1.16
H -0.21 1.85 -1.48
H 2.19 0.00 -0.91
H 2.16 1.21 -2.19
H 1.97 1.87 0.52

16
NCC=C=CCO conformer 3, 0.021 eV
N -0.67 0.90 3.02
C -0.46 -0.17 2.04
C 0.50 0.31 0.99
C 0.23 0.33 -0.29
C -0.06 0.32 -1.57
C 0.25 -0.84 -2.47
O 1.14 -0.47 -3.51
H -1.15 1.67 2.58
H -1.26 0.57 3.77
H -0.02 -1.02 2.56
H -1.37 -0.52 1.55
H 1.46 0.68 1.34
H -0.52 1.19 -2.03
H -0.65 -1.18 -2.97
H 0.65 -1.67 -1.88
H 1.93 -0.11 -3.10

16
NCC=C=CCO conformer 4, 0.024 eV
N -1.80 -1.68 1.96
C -0.74 -1.58 0.96
C 0.06 -0.33 1.22
C 0.23 0.61 0.34
C 0.42 1.55 -0.57
C 1.56 1.53 -1.54
O 1.11 1.44 -2.88
H -2.31 -2.55 1.84
H -2.47 -0.93 1.83
H -0.09 -2.45 1.09
H -1.08 -1.57 -0.07
H 0.49 -0.23 2.21
H -0.29 2.36 -0.65
H 2.24 0.71 -1.29
H 2.12 2.46 -1.48
H 0.56 0.66 -2.95

## NCC=C=Cc1ccc(F)cc1

{"conformer": "1", "shape": "H13-N1-C2-C3 -59°; N1-C2-C3-C4 -1°; C4-C5-C6-C7 0°", "energy_above_the_lowest_ev": 0.000}
{"conformer": "2", "shape": "H13-N1-C2-C3 61°; N1-C2-C3-C4 117°; C4-C5-C6-C7 178°", "energy_above_the_lowest_ev": 0.028}
{"conformer": "3", "shape": "H13-N1-C2-C3 -55°; N1-C2-C3-C4 118°; C4-C5-C6-C7 -3°", "energy_above_the_lowest_ev": 0.030}
{"conformer": "4", "shape": "H13-N1-C2-C3 175°; N1-C2-C3-C4 121°; C4-C5-C6-C7 -5°", "energy_above_the_lowest_ev": 0.030}